Computed proton affinities of CS(=O)c1ccc(-c2ccc(Cl)cc2)[nH]1 (isolated molecules, 298.15 K, from a machine-learned potential, ±3 kJ/mol):

ion formed,atom,proton affinity (kJ/mol)
CS(=[OH+])c1ccc(-c2ccc(Cl)cc2)[nH]1,O,912